# Bond dissociation enthalpy by substituent (computed, isolated molecules, 298.15 K, machine-learned potential, ±0.5 kcal/mol)

{"substituent": "tert-butyl", "molecule": "CC(C)(C)N1CCC(C#N)C1", "product": "CC(C)(C)N1[CH]CC(C#N)C1 + [H]", "bond_dissociation_enthalpy_kcal_per_mol": 89.6}
{"substituent": "aminomethyl", "molecule": "N#CC1CCN(CN)C1", "product": "N#CC1C[CH]N(CN)C1 + [H]", "bond_dissociation_enthalpy_kcal_per_mol": 91.2}
{"substituent": "cyclopropyl", "molecule": "N#CC1CCN(C2CC2)C1", "product": "N#CC1C[CH]N(C2CC2)C1 + [H]", "bond_dissociation_enthalpy_kcal_per_mol": 91.6}
{"substituent": "nitro", "molecule": "N#CC1CCN([N+](=O)[O-])C1", "product": "N#CC1C[CH]N([N+](=O)[O-])C1 + [H]", "bond_dissociation_enthalpy_kcal_per_mol": 92.9}
{"substituent": "trifluoromethyl", "molecule": "N#CC1CCN(C(F)(F)F)C1", "product": "N#CC1C[CH]N(C(F)(F)F)C1 + [H]", "bond_dissociation_enthalpy_kcal_per_mol": 93.9}

{"substituent": "tert-butyl", "molecule": "CC(C)(C)CC(F)CO", "product": "CC(C)(C)C[CH]F + [CH2]O", "bond_dissociation_enthalpy_kcal_per_mol": 88.1}
{"substituent": "dihydroxyboryl", "molecule": "OCC(F)CB(O)O", "product": "[CH2]O + OB(O)C[CH]F", "bond_dissociation_enthalpy_kcal_per_mol": 88.8}
{"substituent": "trifluoromethyl", "molecule": "OCC(F)CC(F)(F)F", "product": "[CH2]O + F[CH]CC(F)(F)F", "bond_dissociation_enthalpy_kcal_per_mol": 89.0}
{"substituent": "hydroxy", "molecule": "OCC(F)CO", "product": "[CH2]O + OC[CH]F", "bond_dissociation_enthalpy_kcal_per_mol": 89.6}
{"substituent": "methoxy", "molecule": "COCC(F)CO", "product": "COC[CH]F + [CH2]O", "bond_dissociation_enthalpy_kcal_per_mol": 89.7}